Bonds broken and formed, computed (gas phase, 298.15 K, bond dissociation enthalpies in kJ/mol, machine-learned potential, ±2 kJ/mol):

CC(O)CON=O + chlorine (ClCl) → chloromethane (CCl) + O=NOCC(O)Cl
Broken: C-C in CC(O)CON=O 367.6, Cl-Cl in chlorine (ClCl) 242.0
Formed: C-Cl in chloromethane (CCl) 349.7, C-Cl in O=NOCC(O)Cl 342.5
ΔH = 609.6 - 692.2 = -82.6 kJ/mol

COC(=O)c1cc([N+](=O)[O-])n[nH]1 + hydrogen peroxide (OO) → O=C(O)c1cc([N+](=O)[O-])n[nH]1 + methyl hydroperoxide (COO)
Broken: C-O in COC(=O)c1cc([N+](=O)[O-])n[nH]1 432.0, O-O in hydrogen peroxide (OO) 209.5
Formed: C-O in O=C(O)c1cc([N+](=O)[O-])n[nH]1 466.5, O-O in methyl hydroperoxide (COO) 184.3
ΔH = 641.5 - 650.8 = -9.3 kJ/mol